# Enthalpies of homolysis (calculated, gas phase, 298.15 K, ±2 kJ/mol)

## O=CCC(=O)NCS

| bond | radicals formed | enthalpy of homolysis (kJ/mol) |
| --- | --- | --- |
| C-C | formyl radical, [CH]=O + [CH2]C(=O)NCS | 334.8 |
| C-C | [CH2]C=O + O=[C]NCS | 343.7 |
| C-N | O=[C]CC=O + [NH]CS | 414.7 |
| C-N | [NH]C(=O)CC=O + [CH2]S | 387.6 |
| C-S | [CH2]NC(=O)CC=O + sulfanyl radical, [SH] | 286.6 |
| C-H | O=[C]CC(=O)NCS + hydrogen atom, [H] | 378.2 |
| C-H | O=C[CH]C(=O)NCS + hydrogen atom, [H] | 376.8 |
| N-H | O=CCC(=O)[N]CS + hydrogen atom, [H] | 460.0 |
| C-H | O=CCC(=O)N[CH]S + hydrogen atom, [H] | 385.1 |
| S-H | O=CCC(=O)NC[S] + hydrogen atom, [H] | 369.9 |

## NC1CCN(c2ccccc2)C(=O)C1

| bond | radicals formed | enthalpy of homolysis (kJ/mol) |
| --- | --- | --- |
| C-N | amino radical, [NH2] + O=C1C[CH]CCN1c1ccccc1 | 357.7 |
| C-N | NC1CC[N]C(=O)C1 + phenyl radical, [c]1ccccc1 | 435.4 |
| N-H | [NH]C1CCN(c2ccccc2)C(=O)C1 + hydrogen atom, [H] | 424.9 |
| C-H | N[C]1CCN(c2ccccc2)C(=O)C1 + hydrogen atom, [H] | 381.8 |
| C-H | NC1[CH]CN(c2ccccc2)C(=O)C1 + hydrogen atom, [H] | 417.8 |
| C-H | NC1C[CH]N(c2ccccc2)C(=O)C1 + hydrogen atom, [H] | 380.3 |
| C-H | NC1CCN(c2[c]cccc2)C(=O)C1 + hydrogen atom, [H] | 468.3 |
| C-H | NC1CCN(c2c[c]ccc2)C(=O)C1 + hydrogen atom, [H] | 470.7 |
| C-H | NC1CCN(c2cc[c]cc2)C(=O)C1 + hydrogen atom, [H] | 473.5 |
| C-H | NC1[CH]C(=O)N(c2ccccc2)CC1 + hydrogen atom, [H] | 394.2 |

## C=CCCOCOCc1ccco1

| bond | radicals formed | enthalpy of homolysis (kJ/mol) |
| --- | --- | --- |
| C-C | vinyl radical, [CH]=C + [CH2]COCOCc1ccco1 | 423.1 |
| C-C | allyl radical, [CH2]C=C + [CH2]OCOCc1ccco1 | 304.0 |
| C-O | [CH2]CC=C + [O]COCc1ccco1 | 357.3 |
| C-O | C=CCC[O] + [CH2]OCc1ccco1 | 374.1 |
| C-O | [CH2]OCCC=C + [O]Cc1ccco1 | 375.3 |
| C-O | C=CCCOC[O] + [CH2]c1ccco1 | 287.2 |
| C-C | [CH2]OCOCCC=C + [c]1ccco1 | 454.2 |
| C-H | [CH]=CCCOCOCc1ccco1 + hydrogen atom, [H] | 465.3 |
| C-H | C=[C]CCOCOCc1ccco1 + hydrogen atom, [H] | 451.5 |
| C-H | C=C[CH]COCOCc1ccco1 + hydrogen atom, [H] | 361.9 |
| C-H | C=CC[CH]OCOCc1ccco1 + hydrogen atom, [H] | 402.9 |
| C-H | C=CCCO[CH]OCc1ccco1 + hydrogen atom, [H] | 405.0 |
| C-H | C=CCCOCO[CH]c1ccco1 + hydrogen atom, [H] | 351.9 |
| C-H | C=CCCOCOCc1[c]cco1 + hydrogen atom, [H] | 502.4 |
| C-H | C=CCCOCOCc1c[c]co1 + hydrogen atom, [H] | 501.7 |
| C-H | C=CCCOCOCc1cc[c]o1 + hydrogen atom, [H] | 500.4 |

## CN(C)c1ncccc1C(F)(F)F

| bond | radicals formed | enthalpy of homolysis (kJ/mol) |
| --- | --- | --- |
| C-N | methyl radical, [CH3] + C[N]c1ncccc1C(F)(F)F | 295.4 |
| C-N | C[N]C + FC(F)(F)c1[c]nccc1 | 381.6 |
| C-C | CN(C)c1[c]cccn1 + F[C](F)F | 427.4 |
| C-F | CN(C)c1ncccc1[C](F)F + fluorine atom, [F] | 489.3 |
| C-H | [CH2]N(C)c1ncccc1C(F)(F)F + hydrogen atom, [H] | 380.3 |
| C-H | CN(C)c1n[c]ccc1C(F)(F)F + hydrogen atom, [H] | 448.8 |
| C-H | CN(C)c1nc[c]cc1C(F)(F)F + hydrogen atom, [H] | 478.8 |
| C-H | CN(C)c1ncc[c]c1C(F)(F)F + hydrogen atom, [H] | 466.9 |